Tautomers, calculated (isolated molecules, 298.15 K, from a machine-learned potential, ±0.5 kcal/mol)

tautomer A: tautomer B | ΔH (A to B) (kcal/mol) | ΔG (A to B) (kcal/mol)
C#CCC(=O)C=C(O)CS(C)=O: C#CCC(O)=CC(=O)CS(C)=O | -0.9 | -0.8
C#CC=C(O)CC(O)=CS(C)=O: C#CCC(O)=CC(=O)CS(C)=O | -10.1 | -10.0
C#CC=C(O)C=C(O)CS(C)=O: C#CCC(O)=CC(=O)CS(C)=O | -9.1 | -8.9
C#CCC(=O)CC(=O)CS(C)=O: C#CCC(O)=CC(=O)CS(C)=O | -2.7 | -1.9
C#CCC(O)=CC(O)=Cc1ccccc1: C#CCC(O)=CC(=O)Cc1ccccc1 | -13.2 | -13.0
C#CC=C(O)CC(O)=Cc1ccccc1: C#CCC(O)=CC(=O)Cc1ccccc1 | -13.4 | -13.3
C#CC=C(O)C=C(O)Cc1ccccc1: C#CCC(O)=CC(=O)Cc1ccccc1 | -12.0 | -11.8
C#CCC(=O)CC(=O)Cc1ccccc1: C#CCC(O)=CC(=O)Cc1ccccc1 | -2.1 | -1.6
C#CCC(=O)CC(=C)O: C#CCC(O)=CC(C)=O | -14.6 | -14.7
C#CCC(=O)CC(C)=O: C#CCC(O)=CC(C)=O | -3.4 | -2.7
C#CCC(=O)C=C(C)O: C#CCC(O)=CC(C)=O | 0.1 | -0.3
C#CC=C(O)CC(C)=O: C#CCC(O)=CC(C)=O | -7.0 | -6.9
C#CCCC(O)=CC=O: C#CCCC(=O)C=CO | -1.0 | -1.4
C#CCC=C(O)C=CO: C#CCCC(=O)C=CO | -15.5 | -15.7
C#CCCC(=O)CC=O: C#CCCC(=O)C=CO | -4.9 | -3.7
C#CCC=C(O)CC=O: C#CCCC(=O)C=CO | -14.0 | -13.4